## Computed conformers (isolated molecules, atoms numbered as in the SMILES, hydrogens last, ±0.4 kJ/mol)

### COc1ccc(CCc2ccc(Cl)cc2)cc1

conformer: shape, ΔE (kJ/mol)
1: C1-O2-C3-C4 180°; C5-C6-C7-C8 -80°; C6-C7-C8-C9 -62°; C7-C8-C9-C10 92°, 0.0
2: C1-O2-C3-C4 -178°; C5-C6-C7-C8 -96°; C6-C7-C8-C9 63°; C7-C8-C9-C10 -90°, 0.9
3: C1-O2-C3-C4 1°; C5-C6-C7-C8 89°; C6-C7-C8-C9 180°; C7-C8-C9-C10 90°, 4.3

### CP(C)CCC(F)F

1: C1-P2-C4-C5 177°; P2-C4-C5-C6 179°; C4-C5-C6-F7 61°, 0.0
2: C1-P2-C4-C5 179°; P2-C4-C5-C6 69°; C4-C5-C6-F7 -179°, 0.7
3: C1-P2-C4-C5 -49°; P2-C4-C5-C6 -180°; C4-C5-C6-F7 -179°, 3.4
4: C1-P2-C4-C5 -94°; P2-C4-C5-C6 61°; C4-C5-C6-F7 58°, 3.5
5: C1-P2-C4-C5 163°; P2-C4-C5-C6 72°; C4-C5-C6-F7 52°, 7.0

### CP(C)CCCCl

1: C1-P2-C4-C5 176°; P2-C4-C5-C6 176°; C4-C5-C6-Cl7 65°, 0.0
2: C1-P2-C4-C5 -78°; P2-C4-C5-C6 178°; C4-C5-C6-Cl7 63°, 0.4
3: C1-P2-C4-C5 -80°; P2-C4-C5-C6 -67°; C4-C5-C6-Cl7 -65°, 0.5
4: C1-P2-C4-C5 175°; P2-C4-C5-C6 177°; C4-C5-C6-Cl7 180°, 0.9
5: C1-P2-C4-C5 176°; P2-C4-C5-C6 66°; C4-C5-C6-Cl7 178°, 2.2